## Electron affinities of radicals, computed (isolated molecules, 298.15 K, from a machine-learned potential, ±0.5 kcal/mol)

radical	anion	electron affinity (kcal/mol)
[NH]c1cccs1	[NH-]c1cccs1	33.6
[NH]CC(F)(F)c1cnon1	[NH-]CC(F)(F)c1cnon1	43.1
[CH2]S(=O)(=O)OCCCc1ccccc1	[CH2-]S(=O)(=O)OCCCc1ccccc1	57.6
C#C[CH]C(=O)C[N+](=O)[O-]	C#C[CH-]C(=O)C[N+](=O)[O-]	62.5
CN(C)c1cccc2c1[N]C(C(F)(F)F)=C2	CN(C)c1cccc2cc(C(F)(F)F)[n-]c12	63.1
CC(C)(C)OC(=O)[CH]C(=O)O	CC(C)(C)OC(=O)[CH-]C(=O)O	70.2
[C]#CCC(=O)C[N+](=O)[O-]	[C-]#CCC(=O)C[N+](=O)[O-]	87.1
CC(C)(C)OC(=O)CC([O])=O	CC(C)(C)OC(=O)CC(=O)[O-]	87.3